Vibrations, calculated (gas phase, harmonic)

NCc1cccc(C(N)=O)n1, C7H9N3O:

Vibrational wavenumbers, cm⁻¹: 47, 62, 154, 159, 179, 251, 276, 278, 360, 409, 436, 504, 537, 598, 617, 648, 716, 733, 780, 842, 858, 890, 952, 995, 1015, 1024, 1087, 1098, 1107, 1164, 1178, 1193, 1265, 1288, 1327, 1396, 1412, 1468, 1494, 1506, 1597, 1623, 1641, 1664, 1765, 3019, 3069, 3194, 3224, 3230, 3512, 3599, 3602, 3749
Zero-point energy: 423.4 kJ/mol
Entropy at 298.15 K (vibrations below 60 cm^-1 counted as 60): 418.3 J/(mol K)
Rotational constants (GHz): 2.357, 0.695, 0.542

NCc1cccc(C=O)n1, C7H8N2O:

Vibrational wavenumbers, cm⁻¹: 46, 103, 160, 182, 224, 255, 273, 380, 430, 499, 531, 604, 661, 744, 777, 811, 858, 915, 947, 991, 1010, 1021, 1026, 1091, 1103, 1164, 1180, 1242, 1286, 1294, 1334, 1379, 1413, 1470, 1492, 1505, 1619, 1637, 1665, 1762, 2976, 3026, 3071, 3194, 3216, 3222, 3513, 3602
Zero-point energy: 376.3 kJ/mol
Entropy at 298.15 K (vibrations below 60 cm^-1 counted as 60): 393.4 J/(mol K)
Rotational constants (GHz): 3.351, 0.789, 0.646

NCc1cccc(Cc2ccccc2)n1, C13H14N2:

Vibrational wavenumbers, cm⁻¹: 9, 29, 39, 56, 140, 175, 203, 248, 276, 320, 360, 410, 418, 442, 469, 523, 568, 599, 629, 681, 712, 719, 755, 774, 804, 851, 859, 888, 905, 917, 926, 942, 988, 993, 1005, 1005, 1010, 1019, 1050, 1095, 1105, 1124, 1154, 1169, 1175, 1180, 1198, 1226, 1251, 1280, 1288, 1322, 1342, 1366, 1380, 1400, 1468, 1483, 1488, 1489, 1494, 1531, 1624, 1633, 1639, 1653, 1670, 3049, 3059, 3098, 3115, 3168, 3178, 3183, 3187, 3194, 3195, 3205, 3207, 3490, 3572
Zero-point energy: 639.1 kJ/mol
Entropy at 298.15 K (vibrations below 60 cm^-1 counted as 60): 477.8 J/(mol K)
Rotational constants (GHz): 1.063, 0.370, 0.309

Nc1cccc(-c2ccccc2)n1, C11H10N2:

Vibrational wavenumbers, cm⁻¹: 48, 90, 126, 205, 252, 307, 346, 374, 411, 431, 463, 514, 552, 582, 625, 633, 677, 706, 728, 746, 775, 820, 860, 879, 915, 940, 991, 996, 1002, 1006, 1017, 1045, 1068, 1100, 1105, 1146, 1172, 1188, 1202, 1290, 1302, 1325, 1354, 1368, 1464, 1490, 1501, 1537, 1622, 1630, 1638, 1651, 1659, 3179, 3186, 3187, 3196, 3202, 3206, 3214, 3220, 3579, 3696
Zero-point energy: 488.9 kJ/mol
Entropy at 298.15 K (vibrations below 60 cm^-1 counted as 60): 415.2 J/(mol K)
Rotational constants (GHz): 2.059, 0.480, 0.397

Nc1cccc(C(=O)O)n1, C6H6N2O2:

Vibrational wavenumbers, cm⁻¹: 83, 154, 190, 217, 364, 375, 408, 436, 494, 522, 571, 592, 656, 735, 746, 757, 780, 838, 911, 952, 1009, 1010, 1078, 1109, 1167, 1190, 1259, 1330, 1371, 1421, 1480, 1516, 1626, 1645, 1668, 1836, 3192, 3207, 3237, 3592, 3619, 3710
Zero-point energy: 317.3 kJ/mol
Entropy at 298.15 K (vibrations below 60 cm^-1 counted as 60): 373.7 J/(mol K)
Rotational constants (GHz): 2.606, 1.045, 0.746